**Reaction enthalpies from bond strengths, calculated (gas phase, 298.15 K, bond dissociation enthalpies in kJ/mol, ±2 kJ/mol)**

CCC(C)C(=O)NCCN + bromine, BrBr -> NCBr + CCC(C)C(=O)NCBr
Broken: C-C in CCC(C)C(=O)NCCN 321.8, Br-Br in bromine, BrBr 192.5
Formed: C-Br in NCBr 285.1, C-Br in CCC(C)C(=O)NCBr 270.7
ΔH = 514.3 - 555.8 = -41.5 kJ/mol